## Deprotonation enthalpies of CC(=N)OCCCO (calculated, isolated molecules, 298.15 K, from a machine-learned potential, ±0.02 eV)

ion formed: atom | deprotonation enthalpy (eV)
- CC(=N)OCCC[O-]: O | 16.264